**Geometry, calculated (gas phase, Å, at the energy minimum)**

14
C2H8N2OS
H 0.4592 0.9698 1.5837
H 1.7023 -1.1299 0.4162
H 1.5520 0.3544 -1.7176
H -2.4285 -0.4221 0.9540
H -0.8516 1.6437 0.6104
H -0.7057 -0.9868 -1.7035
N 0.8111 -1.2856 -0.0357
C 0.1736 -0.0192 -0.2973
H 0.7397 1.6835 -1.2252
O -0.9579 -0.2683 -1.1163
N 1.1701 0.8256 -0.9069
H 0.2283 -1.8298 0.5895
C -0.3713 0.7193 0.9275
S -1.5211 -0.2547 1.9213
SMILES: NC(N)(O)CS